Conformers, computed (gas phase, atoms numbered as in the SMILES, hydrogens last, ±0.1 kcal/mol):

C[Si](C)(C)CS(=O)(=O)[C@@H]1CC[C@@](F)(OC(F)(F)F)CNC1:

conformer: shape | energy above the lowest (kcal/mol)
- 1: C1-Si2-C5-S6 -60°; Si2-C5-S6-O7 -62°; C5-S6-C9-C10 -54°; C11-C12-O14-C15 171°; C12-O14-C15-F16 164° | 0.00
- 2: C1-Si2-C5-S6 48°; Si2-C5-S6-O7 -74°; C5-S6-C9-C10 -174°; C11-C12-O14-C15 171°; C12-O14-C15-F16 164° | 0.50
- 3: C1-Si2-C5-S6 -76°; Si2-C5-S6-O7 -73°; C5-S6-C9-C10 -157°; C11-C12-O14-C15 -160°; C12-O14-C15-F16 -43°; hydrogen bond N20-H···O7 2.26 Å | 1.00
- 4: C1-Si2-C5-S6 -175°; Si2-C5-S6-O7 -62°; C5-S6-C9-C10 72°; C11-C12-O14-C15 171°; C12-O14-C15-F16 45° | 1.27
- 5: C1-Si2-C5-S6 -178°; Si2-C5-S6-O7 -66°; C5-S6-C9-C10 -174°; C11-C12-O14-C15 -151°; C12-O14-C15-F16 -164° | 1.78

C[Si](C)(C)CS(=O)(=O)[C@@H]1CCC[C@H](NN)C1:

- 1: C1-Si2-C5-S6 -80°; Si2-C5-S6-O7 -78°; C5-S6-C9-C10 61°; C12-C13-N14-N15 72°; C13-N14-N15-H37 31°; S6 on C9 equatorial; N14 on C13 equatorial | 0.00
- 2: C1-Si2-C5-S6 61°; Si2-C5-S6-O7 -66°; C5-S6-C9-C10 64°; C12-C13-N14-N15 166°; C13-N14-N15-H37 -30°; S6 on C9 equatorial; N14 on C13 equatorial | 0.00
- 3: C1-Si2-C5-S6 161°; Si2-C5-S6-O7 -78°; C5-S6-C9-C10 -176°; C12-C13-N14-N15 72°; C13-N14-N15-H37 -87°; S6 on C9 equatorial; N14 on C13 equatorial | 0.28
- 4: C1-Si2-C5-S6 -63°; Si2-C5-S6-O7 66°; C5-S6-C9-C10 -63°; C12-C13-N14-N15 72°; C13-N14-N15-H37 -87°; S6 on C9 equatorial; N14 on C13 equatorial | 0.48
- 5: C1-Si2-C5-S6 59°; Si2-C5-S6-O7 -64°; C5-S6-C9-C10 -64°; C12-C13-N14-N15 71°; C13-N14-N15-H37 -152°; S6 on C9 equatorial; N14 on C13 equatorial | 0.73

C[Si](C)(C)CS(=O)(=O)Cn1cnc(N)n1:

- 1: C1-Si2-C5-S6 -42°; Si2-C5-S6-O7 -51°; C5-S6-C9-N10 65°; S6-C9-N10-C11 83°; N12-C13-N14-H30 25° | 0.00
- 2: C1-Si2-C5-S6 79°; Si2-C5-S6-O7 -51°; C5-S6-C9-N10 67°; S6-C9-N10-C11 83°; N12-C13-N14-H30 -159° | 0.24
- 3: C1-Si2-C5-S6 167°; Si2-C5-S6-O7 -73°; C5-S6-C9-N10 58°; S6-C9-N10-C11 77°; N12-C13-N14-H30 -160° | 0.59
- 4: C1-Si2-C5-S6 -70°; Si2-C5-S6-O7 -71°; C5-S6-C9-N10 60°; S6-C9-N10-C11 78°; N12-C13-N14-H30 -27° | 0.60
- 5: C1-Si2-C5-S6 -75°; Si2-C5-S6-O7 168°; C5-S6-C9-N10 -55°; S6-C9-N10-C11 -75°; N12-C13-N14-H30 -156° | 0.72